Distorted molecules, calculated positions (Å), relaxed positions (Å), forces (meV/Å, ±9) and work on the way back, half of force times distance (meV). Atoms in the order of the SMILES, hydrogens last

CC(=O)O[C@@H](C)c1ccc(F)cc1:

24
positions, relaxed positions, forces, work
C -2.740 0.285 2.410 -2.658 0.261 2.334 3031 -3347 -4401 332
C -1.215 0.478 1.917 -1.236 0.479 1.911 -2404 -979 658 23
O -0.694 1.552 2.003 -0.648 1.528 1.951 765 -374 -382 32
O -0.642 -0.708 1.441 -0.687 -0.669 1.465 -742 2515 960 77
C 0.704 -0.483 0.956 0.662 -0.556 0.954 -1390 -5465 -611 229
C 1.271 -1.955 0.972 1.247 -1.950 1.015 -2068 104 2093 70
C 0.699 -0.014 -0.382 0.641 0.021 -0.438 -1523 2418 -4738 219
C 1.244 1.227 -0.683 1.330 1.195 -0.724 2587 861 1483 67
C 1.381 1.799 -1.930 1.339 1.722 -2.012 -3404 -3873 -3595 368
C 0.696 1.081 -3.018 0.637 1.056 -2.998 -249 -564 2757 42
F 0.600 1.590 -4.247 0.636 1.557 -4.244 439 170 6 5
C -0.032 -0.139 -2.758 -0.073 -0.105 -2.747 572 2524 -2698 16
C -0.039 -0.578 -1.489 -0.062 -0.619 -1.458 -148 -2897 3506 115
H -3.030 1.162 2.796 -3.027 1.151 2.830 -1086 2811 1768 13
H -3.323 0.055 1.464 -3.262 0.057 1.451 539 254 1145 9
H -2.729 -0.605 3.005 -2.728 -0.602 2.991 -420 -142 668 -5
H 1.233 0.141 1.552 1.211 0.121 1.607 1436 1790 2074 23
H 2.269 -1.933 0.622 2.275 -1.931 0.657 979 -345 -328 -3
H 1.192 -2.298 2.063 1.235 -2.320 2.039 497 337 -1495 25
H 0.605 -2.666 0.401 0.677 -2.634 0.389 863 1032 331 46
H 1.839 1.740 0.102 1.849 1.712 0.070 -737 -321 -238 5
H 1.828 2.646 -2.297 1.868 2.633 -2.250 1256 2125 253 17
H -0.604 -0.572 -3.628 -0.613 -0.585 -3.549 673 301 1329 48
H -0.605 -1.518 -1.224 -0.617 -1.524 -1.243 533 1065 -546 -1

Sum of the work: 1772 meV. Energy above the relaxed shape: 1809 meV

CC(C)(C)/C=C(/C1CC1)C(F)(F)F:

28
positions, relaxed positions, forces, work
C -2.061 1.034 -0.354 -2.061 1.034 -0.354 16 96 -48 0
C -0.733 1.392 0.315 -0.733 1.392 0.315 -299 -210 882 0
C -1.029 1.728 1.782 -1.029 1.728 1.782 -234 -360 297 0
C -0.136 2.650 -0.237 -0.116 2.632 -0.342 782 -1060 -4653 262
C 0.276 0.258 0.330 0.276 0.258 0.330 63 66 -34 0
C 0.658 -0.663 -0.565 0.658 -0.663 -0.565 2 -4 25 0
C 1.638 -1.732 -0.222 1.638 -1.732 -0.222 -26 -1 10 0
C 1.731 -2.282 1.168 1.731 -2.282 1.168 15 -7 2 0
C 1.131 -3.121 0.074 1.131 -3.121 0.074 -20 -2 12 0
C 0.139 -0.769 -1.975 0.139 -0.769 -1.975 -33 49 -55 0
F 1.006 -1.420 -2.759 1.006 -1.420 -2.759 18 -12 -2 0
F -1.018 -1.448 -2.040 -1.018 -1.448 -2.040 0 -12 22 0
F -0.073 0.418 -2.559 -0.073 0.418 -2.559 10 -23 6 0
H -1.969 0.883 -1.424 -1.969 0.883 -1.424 13 13 0 0
H -2.768 1.849 -0.193 -2.768 1.849 -0.193 3 -12 -3 0
H -2.483 0.131 0.087 -2.483 0.131 0.087 34 12 4 0
H -1.458 0.868 2.299 -1.458 0.868 2.299 -14 24 71 0
H -0.120 2.024 2.306 -0.120 2.024 2.306 7 -5 -10 0
H -1.742 2.551 1.843 -1.742 2.551 1.843 21 -23 -14 0
H 0.088 2.463 -1.396 0.088 2.463 -1.396 -413 441 2271 0
H -0.803 3.475 -0.252 -0.803 3.475 -0.252 -642 742 451 0
H 0.818 2.905 0.150 0.818 2.905 0.150 694 268 781 0
H 0.801 0.173 1.276 0.801 0.173 1.276 -6 2 -1 0
H 2.563 -1.698 -0.781 2.563 -1.698 -0.781 10 9 -12 0
H 1.059 -1.893 1.917 1.059 -1.893 1.917 0 -1 4 0
H 2.712 -2.547 1.533 2.712 -2.547 1.533 -16 3 -6 0
H 1.696 -3.956 -0.308 1.696 -3.956 -0.308 1 1 0 0
H 0.060 -3.257 0.091 0.060 -3.257 0.091 18 2 -3 0

Sum of the work: 262 meV. Energy above the relaxed shape: 285 meV